**Isomers of C7H12O2S, computed (isolated molecules, 298.15 K, from a machine-learned potential, ±0.2 kcal/mol)**

isomer: relative enthalpy (kcal/mol)
CC[C@H](C=O)/C=C\[S@](C)=O: 1.6
CC[C@H](C=O)/C=C\[S@@](C)=O: 1.3
CC[C@H](C=O)/C=C/[S@](C)=O: 0.0
CC[C@H](C=O)/C=C/[S@@](C)=O: 0.0